Proton affinities of CC#Cc1cc(S(C)(=O)=O)no1 (calculated, gas phase, 298.15 K, machine-learned potential, ±2 kJ/mol)

ion formed                   atom  proton affinity (kJ/mol)
CC#Cc1cc(S(C)(=O)=O)[nH+]o1  N     845.3
CC#Cc1cc(S(C)(=O)=[OH+])no1  O     804.5